## Computed proton affinities (isolated molecules, 298.15 K, ±0.02 eV)

### COc1cccc(C=CCC(N)=O)c1

ion formed	atom	proton affinity (eV)
COc1cccc(C=CCC(N)=[OH+])c1	O	9.355
C[OH+]c1cccc(C=CCC(N)=O)c1	O	8.493

### CC(C)(C)N1CCC(C=O)CC1

ion formed	atom	proton affinity (eV)
CC(C)(C)[NH+]1CCC(C=O)CC1	N	10.222

### O=[N+]([O-])c1cccc(S(=O)(=O)NCCO)c1

ion formed	atom	proton affinity (eV)
O=[N+]([O-])c1cccc(S(=O)(=[OH+])NCCO)c1	O	8.729

### CC(=O)OC(=C=O)Cc1ccc([N+](=O)[O-])cc1

ion formed	atom	proton affinity (eV)
CC(=[OH+])OC(=C=O)Cc1ccc([N+](=O)[O-])cc1	O	8.273
CC(=O)[OH+]C(=C=O)Cc1ccc([N+](=O)[O-])cc1	O	7.458

### COP(=O)(CCCS(C)(=O)=O)OC

ion formed	atom	proton affinity (eV)
COP(=[OH+])(CCCS(C)(=O)=O)OC	O	9.702

### NS(=O)(=O)C1(B(O)O)CC(NS(=O)(=O)c2ccoc2)OC1F

ion formed	atom	proton affinity (eV)
NS(=O)(=O)C1(B(O)O)CC(NS(=O)(=[OH+])c2ccoc2)OC1F	O	8.791
NS(=O)(=[OH+])C1(B(O)O)CC(NS(=O)(=O)c2ccoc2)OC1F	O	8.300
NS(=O)(=O)C1(B(O)[OH2+])CC(NS(=O)(=O)c2ccoc2)OC1F	O	7.962

### CC(=O)OOC(=O)CCC(=O)O

ion formed	atom	proton affinity (eV)
CC(=[OH+])OOC(=O)CCC(=O)O	O	8.929
CC(=O)OOC(=[OH+])CCC(=O)O	O	8.916
CC(=O)OOC(=O)CCC(O)=[OH+]	O	8.912

### CC(C)(C)c1ccccc1C#Cc1c[nH]nc1C#C[Si](C)(C)C

ion formed	atom	proton affinity (eV)
CC(C)(C)c1ccccc1C#Cc1c[nH][nH+]c1C#C[Si](C)(C)C	N	9.476

### FC(F)(F)n1ccnc1

ion formed	atom	proton affinity (eV)
FC(F)(F)n1cc[nH+]c1	N	9.368

### CC1CC(C(F)(F)F)CCC1=O

ion formed	atom	proton affinity (eV)
CC1CC(C(F)(F)F)CCC1=[OH+]	O	8.539